# Computed tautomers (isolated molecules, 298.15 K, from a machine-learned potential, ±1.5 kJ/mol)

tautomer A         tautomer B         ΔH (A to B) (kJ/mol)  ΔG (A to B) (kJ/mol)
C=CC=CCOC(=C)O     C=CC=CCOC(C)=O     -108                  -110
CC(C)C=C(O)C(=O)O  CC(C)CC(=O)C(=O)O  -14                   -14
N=C1CCC(=N)S1      Nc1ccc(N)s1        9                     7
N=C1CC=C(N)S1      Nc1ccc(N)s1        -17                   -16
C=C(O)NCSCC#N      CC(=O)NCSCC#N      -113                  -112
CC(O)=NCSCC#N      CC(=O)NCSCC#N      -58                   -58
C=C(O)OC=CCF       CC(=O)OC=CCF       -109                  -111
CCNC(O)=C(N)S      CCNC(=O)C(N)S      -81                   -82
CCN=C(O)C(N)S      CCNC(=O)C(N)S      -59                   -60
CCNC(O)C(=N)S      CCNC(=O)C(N)S      -73                   -75
CCNC(O)C(N)=S      CCNC(=O)C(N)S      -34                   -36
CC(=O)C=C(O)C=CF   CC(=O)CC(=O)C=CF   18                    16
C=C(O)CC(=O)C=CF   CC(=O)CC(=O)C=CF   -47                   -49
CC(O)=CC(=O)C=CF   CC(=O)CC(=O)C=CF   17                    13
C=C(O)C=C(O)C=CF   CC(=O)CC(=O)C=CF   -57                   -60
OC(O)=CC=C(O)F     O=C(O)CCC(=O)F     -187                  -188
O=C(F)CC=C(O)O     O=C(O)CCC(=O)F     -103                  -105
O=C(O)CC=C(O)F     O=C(O)CCC(=O)F     -94                   -96